Reaction energies, calculated (isolated molecules, 298.15 K, from a machine-learned potential, ±0.8 kcal/mol)

reaction,type,heat of reaction (kcal/mol),Gibbs energy of reaction (kcal/mol),log10 K
O=C(c1nnn(CO)n1)C1CC(Cl)NCN1 + hydrogen chloride (Cl) = O=C(c1nnn(CO)n1)C1CCNCN1 + chlorine (ClCl),reverse of the chlorination of a saturated carbon,27.8,27.1,-19.8
OCn1nnc(C(=NO)C2CCNCN2)n1 + water (O) = O=C(c1nnn(CO)n1)C1CCNCN1 + hydroxylamine (NO),reverse of the oxime formation,10.8,8.9,-6.5
CN=C(c1nnn(CO)n1)C1CCNCN1 + water (O) = O=C(c1nnn(CO)n1)C1CCNCN1 + methylamine (CN),reverse of the imine formation with methylamine,2.4,0.8,-0.6
O=C(c1nnn(C(O)Cl)n1)C1CCNCN1 + hydrogen chloride (Cl) = O=C(c1nnn(CO)n1)C1CCNCN1 + chlorine (ClCl),reverse of the chlorination of a saturated carbon,27.7,26.7,-19.6
O=Cn1nnc(C(=O)C2CCNCN2)n1 + hydrogen ([H][H]) = O=C(c1nnn(CO)n1)C1CCNCN1,reverse of the loss of hydrogen from the alcohol,-19.7,-11.2,8.2
OCn1nnc(C(O)(O)C2CCNCN2)n1 = O=C(c1nnn(CO)n1)C1CCNCN1 + water (O),reverse of the hydration of the carbonyl group,8.4,-3.6,2.7
COC(O)(c1nnn(CO)n1)C1CCNCN1 = O=C(c1nnn(CO)n1)C1CCNCN1 + methanol (CO),reverse of the addition of methanol to the carbonyl group,12.9,-0.5,0.4
N#CC(O)(c1nnn(CO)n1)C1CCNCN1 = O=C(c1nnn(CO)n1)C1CCNCN1 + hydrogen cyanide (C#N),reverse of the addition of hydrogen cyanide to the carbonyl group,12.0,0.5,-0.3
CC(=O)NCC(C)NC(C)=O = CC(=O)NC1CC1NC(C)=O + hydrogen ([H][H]),reverse of the opening of the three-membered ring with hydrogen,40.9,32.8,-24.0
CC(=O)NC1CC1N + acetic acid (CC(=O)O) = CC(=O)NC1CC1NC(C)=O + water (O),reverse of the hydrolysis of the C(=O)-N bond,-5.0,-3.1,2.3
CC(=O)NC1C(Cl)C1NC(C)=O + hydrogen chloride (Cl) = CC(=O)NC1CC1NC(C)=O + chlorine (ClCl),reverse of the chlorination of a saturated carbon,26.1,25.7,-18.8
ethane (CC) + CC(=O)NC1CC1NC=O = CC(=O)NC1CC1NC(C)=O + methane (C),reverse of the exchange of groups with methane,-8.8,-8.6,6.3
CC(=O)NCCCNC(C)=O = CC(=O)NC1CC1NC(C)=O + hydrogen ([H][H]),reverse of the opening of the three-membered ring with hydrogen,39.6,31.4,-23.0
CC(=O)NC1CC1NC(=O)CCl + hydrogen chloride (Cl) = CC(=O)NC1CC1NC(C)=O + chlorine (ClCl),reverse of the chlorination of a saturated carbon,26.9,25.6,-18.8
CS(=O)(=O)c1ccc(CO)nc1 = CS(=O)(=O)c1ccc(C=O)nc1 + hydrogen ([H][H]),reverse of the hydrogenation of the C=O bond,18.6,10.0,-7.3
CS(=O)(=O)c1ccc(C(O)O)nc1 = CS(=O)(=O)c1ccc(C=O)nc1 + water (O),reverse of the hydration of the carbonyl group,6.8,-4.5,3.3
CS(=O)(=O)c1ccc(C=NO)nc1 + water (O) = CS(=O)(=O)c1ccc(C=O)nc1 + hydroxylamine (NO),reverse of the oxime formation,14.5,13.0,-9.5
O=Cc1ccc(S(=O)(=O)CCl)cn1 + hydrogen chloride (Cl) = CS(=O)(=O)c1ccc(C=O)nc1 + chlorine (ClCl),reverse of the chlorination of a saturated carbon,22.9,22.1,-16.2
CN=Cc1ccc(S(C)(=O)=O)cn1 + water (O) = CS(=O)(=O)c1ccc(C=O)nc1 + methylamine (CN),reverse of the imine formation with methylamine,7.5,6.1,-4.5
COC(O)c1ccc(S(C)(=O)=O)cn1 = CS(=O)(=O)c1ccc(C=O)nc1 + methanol (CO),reverse of the addition of methanol to the carbonyl group,12.0,-0.9,0.7
CS(=O)(=O)c1ccc(C(O)C#N)nc1 = CS(=O)(=O)c1ccc(C=O)nc1 + hydrogen cyanide (C#N),reverse of the addition of hydrogen cyanide to the carbonyl group,12.2,1.0,-0.7
CS(=O)(=O)c1ccc(C=O)nc1[N+](=O)[O-] + water (O) = CS(=O)(=O)c1ccc(C=O)nc1 + nitric acid (O[N+](=O)[O-]),reverse of the nitration of the aromatic ring with nitric acid,22.2,20.4,-15.0
Fc1ccc(F)c(NC(Cl)C(Cc2nnco2)C(F)(F)F)c1 + hydrogen chloride (Cl) = Fc1ccc(F)c(NCC(Cc2nnco2)C(F)(F)F)c1 + chlorine (ClCl),reverse of the chlorination of a saturated carbon,29.0,27.9,-20.4
O=[N+]([O-])c1cc(F)c(NCC(Cc2nnco2)C(F)(F)F)cc1F + water (O) = Fc1ccc(F)c(NCC(Cc2nnco2)C(F)(F)F)c1 + nitric acid (O[N+](=O)[O-]),reverse of the nitration of the aromatic ring with nitric acid,24.6,22.5,-16.5
CC(CNc1cc(F)ccc1F)C(F)(F)F + Cc1nnco1 = Fc1ccc(F)c(NCC(Cc2nnco2)C(F)(F)F)c1 + methane (C),reverse of the exchange of groups with methane,-2.7,0.5,-0.4
Fc1cc(NCC(Cc2nnco2)C(F)(F)F)c(F)cc1Cl + hydrogen chloride (Cl) = Fc1ccc(F)c(NCC(Cc2nnco2)C(F)(F)F)c1 + chlorine (ClCl),reverse of the chlorination of the aromatic ring,24.9,24.4,-17.9
Fc1ccc(F)c(NCC(Cc2nnc(Cl)o2)C(F)(F)F)c1 + hydrogen chloride (Cl) = Fc1ccc(F)c(NCC(Cc2nnco2)C(F)(F)F)c1 + chlorine (ClCl),reverse of the chlorination of the aromatic ring,22.2,21.2,-15.5
Fc1ccc(F)c(NCC(C(Cl)c2nnco2)C(F)(F)F)c1 + hydrogen chloride (Cl) = Fc1ccc(F)c(NCC(Cc2nnco2)C(F)(F)F)c1 + chlorine (ClCl),reverse of the chlorination of a saturated carbon,21.4,20.2,-14.8
CC(CNc1cc(F)ccc1F)Cc1nnco1 + fluoroform (FC(F)F) = Fc1ccc(F)c(NCC(Cc2nnco2)C(F)(F)F)c1 + methane (C),reverse of the exchange of groups with methane,-6.7,-4.8,3.5
O=[N+]([O-])c1nnc(CC(CNc2cc(F)ccc2F)C(F)(F)F)o1 + water (O) = Fc1ccc(F)c(NCC(Cc2nnco2)C(F)(F)F)c1 + nitric acid (O[N+](=O)[O-]),reverse of the nitration of the aromatic ring with nitric acid,14.6,12.9,-9.4